**Bond dissociation enthalpies of CCC1CCCC(C(C)(C)C)O1 (computed, isolated molecules, 298.15 K, machine-learned potential, ±0.5 kcal/mol)**

bond: radicals formed; bond dissociation enthalpy (kcal/mol)
C-C: [CH3] (methyl radical) + [CH2]C1CCCC(C(C)(C)C)O1; 91.0
C-C: [CH2]C (ethyl radical) + CC(C)(C)C1CCC[CH]O1; 88.1
C-C: CCC1CCC[CH]O1 + C[C](C)C (tert-butyl radical); 84.7
C-C: CCC1CCCC([C](C)C)O1 + [CH3] (methyl radical); 87.6
C-H: [CH2]CC1CCCC(C(C)(C)C)O1 + [H] (hydrogen atom); 101.8
C-H: C[CH]C1CCCC(C(C)(C)C)O1 + [H] (hydrogen atom); 100.0
C-H: CC[C]1CCCC(C(C)(C)C)O1 + [H] (hydrogen atom); 95.3
C-H: CCC1[CH]CCC(C(C)(C)C)O1 + [H] (hydrogen atom); 100.6
C-H: CCC1C[CH]CC(C(C)(C)C)O1 + [H] (hydrogen atom); 98.8
C-H: CCC1CC[CH]C(C(C)(C)C)O1 + [H] (hydrogen atom); 100.0
C-H: CCC1CCC[C](C(C)(C)C)O1 + [H] (hydrogen atom); 95.1
C-H: [CH2]C(C)(C)C1CCCC(CC)O1 + [H] (hydrogen atom); 101.9